**Isomers, calculated (gas phase, 298.15 K)**

C18H30NPS (±0.9 kcal/mol)

isomer: ΔH relative to the lowest isomer listed (kcal/mol)
CN[C@@H](Cc1cccc(P(C)C)c1)[C@@H](C)[C@H]1CCCSC1: 1.8
CSc1cccc(NC[C@@]2(C)CCCC[C@@H](P(C)C)C2)c1: 0.0

C13H17F3N6O (±0.3 kcal/mol)

N[C@@]1(Cc2cc(NO)cc3[nH]ncc23)C[C@@H](C(F)(F)F)NCN1: 5.0
N[C@@]1(Cc2cc(NO)cc3[nH]ncc23)C[C@H](C(F)(F)F)NCN1: 0.0

C13H19N5S (±0.3 kcal/mol)

CC(C)[C@@H]1C[C@@H](CSc2nnc[nH]2)Cc2nc[nH]c21: 0.0
CC(C)[C@@H]1C[C@H](CSc2nnc[nH]2)Cc2nc[nH]c21: 0.0

C5H6FNO2 (±0.4 kcal/mol)

CCOc1oncc1F: 16.5
COc1coc(F)c1N: 0.0

C6H10Si (±0.3 kcal/mol)

C=C(C)C1=C[C@@H]1[SiH3]: 29.0
C=C(C)[C@@H]1C=C1[SiH3]: 27.0
C#C[C@@H]1CC[C@H]1[SiH3]: 22.0
[SiH3]C#CCC1CC1: 14.6
C#C[SiH2]CC1CC1: 11.5
C=C(C)C#CC[SiH3]: 9.2
C=C[SiH2]CC#CC: 6.6
C=CC(=C)/C=C/[SiH3]: 0.0

C13H13NO (±0.2 kcal/mol)

C=C(/C=C\c1ccc(C#N)cc1)COC: 5.0
C=C(/C=C/c1ccc(C#N)cc1)COC: 0.0

C8H5N7O4 (±0.8 kcal/mol)

O=C(c1nnco1)c1nc(CCc2nnon2)no1: 40.7
CC(=O)N(C(=O)c1cnncn1)C(=O)c1nnon1: 14.4
N#Cc1nc(N[C@@H](N)C(=O)O)c([N+](=O)[O-])nc1C#N: 0.0

C15H20OS2 (±0.3 kcal/mol)

O[C@@H](c1ccccc1)[C@@H]1SCC[C@H]2CCCS[C@@H]21: 5.8
O[C@@H](c1ccccc1)[C@H]1SCC[C@@H]2CCCS[C@@H]21: 2.2
O[C@@H](c1ccccc1)[C@@H]1SCC[C@@H]2CCCS[C@@H]21: 0.4
O[C@@H](c1ccccc1)[C@@H]1SCC[C@@H]2CCCS[C@H]21: 0.0